Reaction enthalpies from bond strengths, computed (gas phase, 298.15 K, bond dissociation enthalpies in kcal/mol, machine-learned potential, ±0.5 kcal/mol)

COCC(O)COOC + hydrogen chloride, Cl -> COCC(O)CCl + methyl hydroperoxide, COO
Broken: C-O in COCC(O)COOC 69.0, Cl-H in hydrogen chloride, Cl 103.0
Formed: C-Cl in COCC(O)CCl 85.4, O-H in methyl hydroperoxide, COO 85.4
ΔH = 172.0 - 170.8 = 1.2 kcal/mol

COCC(O)CSC + water, O -> hydrogen peroxide, OO + COCCCSC
Broken: O-C in COCC(O)CSC 96.5, O-H in water, O 118.6
Formed: O-O in hydrogen peroxide, OO 50.1, C-H in COCCCSC 98.9
ΔH = 215.1 - 149.0 = 66.1 kcal/mol

COOCC(O)CC#N + water, O -> N#CCC(O)COO + methanol, CO
Broken: O-O in COOCC(O)CC#N 39.4, O-H in water, O 118.6
Formed: O-O in N#CCC(O)COO 44.8, O-H in methanol, CO 104.7
ΔH = 158.0 - 149.5 = 8.5 kcal/mol

CS(=O)(=O)CC(O)CF + hydrogen peroxide, OO -> OCF + CS(=O)(=O)CC(O)O
Broken: C-C in CS(=O)(=O)CC(O)CF 85.8, O-O in hydrogen peroxide, OO 50.1
Formed: C-O in OCF 103.1, C-O in CS(=O)(=O)CC(O)O 97.6
ΔH = 135.9 - 200.7 = -64.8 kcal/mol